Conformers, computed (gas phase, atoms numbered as in the SMILES, hydrogens last, machine-learned potential, ±0.004 eV):

O=CNCc1cnns1:

| conformer | shape | energy above the lowest (eV) |
| --- | --- | --- |
| 1 | O1-C2-N3-C4 3°; C2-N3-C4-C5 76°; N3-C4-C5-C6 113° | 0.000 |
| 2 | O1-C2-N3-C4 4°; C2-N3-C4-C5 80°; N3-C4-C5-C6 -76° | 0.030 |
| 3 | O1-C2-N3-C4 171°; C2-N3-C4-C5 -97°; N3-C4-C5-C6 13° | 0.139 |

O=CNNc1nnc[nH]1:

| conformer | shape | energy above the lowest (eV) |
| --- | --- | --- |
| 1 | O1-C2-N3-N4 3°; C2-N3-N4-C5 79°; N3-N4-C5-N6 115°; hydrogen bond N9-H···O1 2.16 Å | 0.000 |
| 2 | O1-C2-N3-N4 173°; C2-N3-N4-C5 127°; N3-N4-C5-N6 141° | 0.056 |
| 3 | O1-C2-N3-N4 -12°; C2-N3-N4-C5 87°; N3-N4-C5-N6 -156° | 0.070 |
| 4 | O1-C2-N3-N4 -9°; C2-N3-N4-C5 -121°; N3-N4-C5-N6 -12°; hydrogen bond N4-H···O1 2.10 Å | 0.076 |
| 5 | O1-C2-N3-N4 -166°; C2-N3-N4-C5 105°; N3-N4-C5-N6 1° | 0.126 |

O=CNS(=O)(=O)c1nnn(CC(F)F)c1F:

| conformer | shape | energy above the lowest (eV) |
| --- | --- | --- |
| 1 | O1-C2-N3-S4 174°; C2-N3-S4-O5 29°; N3-S4-C7-N8 54°; N9-N10-C11-C12 -79°; N10-C11-C12-F13 -180° | 0.000 |
| 2 | O1-C2-N3-S4 175°; C2-N3-S4-O5 26°; N3-S4-C7-N8 -61°; N9-N10-C11-C12 78°; N10-C11-C12-F13 61° | 0.017 |
| 3 | O1-C2-N3-S4 -175°; C2-N3-S4-O5 -159°; N3-S4-C7-N8 61°; N9-N10-C11-C12 83°; N10-C11-C12-F13 63° | 0.023 |
| 4 | O1-C2-N3-S4 174°; C2-N3-S4-O5 29°; N3-S4-C7-N8 55°; N9-N10-C11-C12 94°; N10-C11-C12-F13 58° | 0.058 |
| 5 | O1-C2-N3-S4 -176°; C2-N3-S4-O5 -27°; N3-S4-C7-N8 -56°; N9-N10-C11-C12 104°; N10-C11-C12-F13 180° | 0.063 |

O=COB(O)[C@@]1(C(F)F)OCCCS1:

| conformer | shape | energy above the lowest (eV) |
| --- | --- | --- |
| 1 | O1-C2-O3-B4 176°; C2-O3-B4-O5 -3°; O3-B4-O5-H16 -178°; O3-B4-C6-C7 51°; B4-C6-C7-F8 64°; B4 on C6 equatorial; C7 on C6 axial; hydrogen bond O5-H···O10 2.07 Å | 0.000 |
| 2 | O1-C2-O3-B4 172°; C2-O3-B4-O5 -3°; O3-B4-O5-H16 -179°; O3-B4-C6-C7 -158°; B4-C6-C7-F8 59° | 0.209 |
| 3 | O1-C2-O3-B4 -174°; C2-O3-B4-O5 6°; O3-B4-O5-H16 177°; O3-B4-C6-C7 -131°; B4-C6-C7-F8 -168°; B4 on C6 equatorial; C7 on C6 axial | 0.222 |
| 4 | O1-C2-O3-B4 176°; C2-O3-B4-O5 -3°; O3-B4-O5-H16 177°; O3-B4-C6-C7 -139°; B4-C6-C7-F8 -54°; B4 on C6 equatorial; C7 on C6 axial | 0.242 |
| 5 | O1-C2-O3-B4 -174°; C2-O3-B4-O5 5°; O3-B4-O5-H16 -178°; O3-B4-C6-C7 84°; B4-C6-C7-F8 -57°; hydrogen bond O5-H···O10 2.24 Å | 0.253 |